Isomers, computed (isolated molecules, 298.15 K):

C7H12BrClFN (±0.5 kcal/mol)

isomer                                  relative enthalpy (kcal/mol)
CC[C@@H]1C[C@@H](F)NC[C@]1(Cl)Br        2.0
N[C@@H]1CC[C@@H](Br)C[C@H]1[C@@H](F)Cl  0.0

C6H8FNO3S (±0.5 kcal/mol)

isomer                                relative enthalpy (kcal/mol)
CS(=O)(=O)c1oc(CN)cc1F                42.0
C[S@@](=O)[C@H]1C(=O)NC(=O)[C@@H]1CF  0.0

C5H8N2O2 (±0.4 kcal/mol)

isomer                      relative enthalpy (kcal/mol)
C=C(/C=C/CN)[N+](=O)[O-]    97.5
C=CCCC(=N)[N+](=O)[O-]      89.5
CC(C)(C#N)C[N+](=O)[O-]     71.5
C[C@@H](C#N)CC[N+](=O)[O-]  70.6
C[C@@H](CCC#N)[N+](=O)[O-]  68.1
CC(C)(CC#N)[N+](=O)[O-]     66.5
CC(=O)NCC(N)=C=O            25.7
CC(=O)O[C@@H](N)CC#N        0.0

C6H9F (±0.17 kcal/mol)

isomer                relative enthalpy (kcal/mol)
C=C[C@@H]1CC[C@@H]1F  1.6
C=C[C@@H]1CC[C@H]1F   0.0

C5H10OS (±0.17 kcal/mol)

isomer      relative enthalpy (kcal/mol)
OCC/C=C\CS  0.4
OCC/C=C/CS  0.0

C14H23N3OS (±0.3 kcal/mol)

isomer                                              relative enthalpy (kcal/mol)
CN(c1cn[nH]c1)[C@@H](O)CSC1C[C@H]2CCC[C@@H]2C1      10.8
CN(c1cn[nH]c1)[C@@H](O)CSC1C[C@@H]2CCC[C@H]2C1      9.4
CN(c1cn[nH]c1)[C@@H](O)CS[C@H]1C[C@H]2CCC[C@H]2C1   1.1
CN(c1cn[nH]c1)[C@@H](O)CS[C@@H]1C[C@H]2CCC[C@H]2C1  0.0

C9H12O3S (±0.2 kcal/mol)

isomer                          relative enthalpy (kcal/mol)
CO[C@@](O)(Cc1cccs1)[C@H]1CO1   1.6
CO[C@@](O)(Cc1cccs1)[C@@H]1CO1  0.0

C10H9NOS (±0.2 kcal/mol)

isomer                           relative enthalpy (kcal/mol)
N#C[C@@H]1CC[C@@H](c2cccs2)C1=O  0.3
N#C[C@@H]1CC[C@H](c2cccs2)C1=O   0.0